Computed bonds broken and formed (gas phase, 298.15 K, bond dissociation enthalpies in kJ/mol, from a machine-learned potential, ±2 kJ/mol)

COCNC(=O)C(N)C=O + N → COCNC(N)=O + NCC=O; broken C-C in COCNC(=O)C(N)C=O 275.6, N-H in N 448.6; formed C-N in COCNC(N)=O 408.3, C-H in NCC=O 313.4; ΔH 724.2 - 721.7 = 2.5 kJ/mol

COCNC(=O)C(N)OC + [H][H] → CNC(=O)C(N)OC + CO; broken C-O in COCNC(=O)C(N)OC 344.0, H-H in [H][H] 435.4; formed C-H in CNC(=O)C(N)OC 390.2, O-H in CO 438.1; ΔH 779.4 - 828.3 = -48.9 kJ/mol